## Calculated tautomeric equilibria (isolated molecules, 298.15 K, from a machine-learned potential, ±0.03 eV)

| tautomer A | tautomer B | ΔH (A to B) (eV) | ΔG (A to B) (eV) | B at equilibrium (%) |
| --- | --- | --- | --- | --- |
| CC(C)=C1NC=CC=C1c1ccccc1 | CC(C)c1ncccc1-c1ccccc1 | -1.067 | -1.051 | >99 |
| C=C(O)OCCc1ccc(F)cc1 | CC(=O)OCCc1ccc(F)cc1 | -1.134 | -1.167 | >99 |
| C#CC=CCC(=O)CCc1ccccc1 | C#CCC=CC(=O)CCc1ccccc1 | 0.064 | 0.085 | 4 |
| C#CC=CC=C(O)CCc1ccccc1 | C#CCC=CC(=O)CCc1ccccc1 | -0.150 | -0.156 | >99 |
| C#CCC=CC(O)=CCc1ccccc1 | C#CCC=CC(=O)CCc1ccccc1 | -0.393 | -0.386 | >99 |
| C#CC=CCC(O)=CCc1ccccc1 | C#CCC=CC(=O)CCc1ccccc1 | -0.367 | -0.369 | >99 |